Conformers (computed, isolated molecules, atoms numbered as in the SMILES, hydrogens last, machine-learned potential, ±0.1 kcal/mol)

C=C(/C=C/B(O)O)C(F)(F)F

conformer	shape	ΔE (kcal/mol)
1	C1-C2-C3-C4 -179°; C3-C4-B5-O6 -180°; C4-B5-O6-H16 0°; C4-B5-O7-H17 -180°; C1-C2-C8-F9 -120°	0.00
2	C1-C2-C3-C4 -179°; C3-C4-B5-O6 -175°; C4-B5-O6-H16 -180°; C4-B5-O7-H17 2°; C1-C2-C8-F9 -120°	1.32
3	C1-C2-C3-C4 -26°; C3-C4-B5-O6 1°; C4-B5-O6-H16 180°; C4-B5-O7-H17 -1°; C1-C2-C8-F9 124°	1.92

C=C(/C=C\B(O)O)C(F)(F)F

conformer	shape	ΔE (kcal/mol)
1	C1-C2-C3-C4 -48°; C3-C4-B5-O6 163°; C4-B5-O6-H16 178°; C4-B5-O7-H17 3°; C1-C2-C8-F9 0°	0.00
2	C1-C2-C3-C4 46°; C3-C4-B5-O6 -164°; C4-B5-O6-H16 2°; C4-B5-O7-H17 177°; C1-C2-C8-F9 0°	1.91
3	C1-C2-C3-C4 44°; C3-C4-B5-O6 -143°; C4-B5-O6-H16 2°; C4-B5-O7-H17 -2°; C1-C2-C8-F9 1°	2.28

CC(=O)C=C=CCC(C)(C)C

conformer	shape	ΔE (kcal/mol)
1	C1-C2-C4-C5 2°; C5-C6-C7-C8 118°; C6-C7-C8-C9 59°	0.00
2	C1-C2-C4-C5 -1°; C5-C6-C7-C8 111°; C6-C7-C8-C9 177°	0.27
3	C1-C2-C4-C5 -3°; C5-C6-C7-C8 -7°; C6-C7-C8-C9 -60°	1.83

CC(=O)CNOC(C)=O

conformer	shape	ΔE (kcal/mol)
1	C1-C2-C4-N5 29°; C2-C4-N5-O6 69°; C4-N5-O6-C7 95°; N5-O6-C7-C8 -178°; hydrogen bond N5-H···O9 2.05 Å	0.00
2	C1-C2-C4-N5 -166°; C2-C4-N5-O6 65°; C4-N5-O6-C7 -136°; N5-O6-C7-C8 -179°; hydrogen bond N5-H···O9 2.04 Å	0.16
3	C1-C2-C4-N5 84°; C2-C4-N5-O6 61°; C4-N5-O6-C7 -97°; N5-O6-C7-C8 175°; hydrogen bond N5-H···O9 2.05 Å	1.10
4	C1-C2-C4-N5 162°; C2-C4-N5-O6 163°; C4-N5-O6-C7 -87°; N5-O6-C7-C8 179°	1.22

N#C[C@@](O)(CO)CCCl

conformer	shape	ΔE (kcal/mol)
1	C2-C3-O4-H10 77°; C2-C3-C5-O6 -66°; C3-C5-O6-H13 78°; C2-C3-C7-C8 63°; C3-C7-C8-Cl9 179°; hydrogen bond O4-H···O6 2.23 Å	0.00
2	C2-C3-O4-H10 77°; C2-C3-C5-O6 -64°; C3-C5-O6-H13 76°; C2-C3-C7-C8 -180°; C3-C7-C8-Cl9 85°; hydrogen bond O4-H···O6 2.21 Å	0.98
3	C2-C3-O4-H10 74°; C2-C3-C5-O6 -64°; C3-C5-O6-H13 76°; C2-C3-C7-C8 177°; C3-C7-C8-Cl9 -177°; hydrogen bond O4-H···O6 2.25 Å	1.55
4	C2-C3-O4-H10 77°; C2-C3-C5-O6 -67°; C3-C5-O6-H13 78°; C2-C3-C7-C8 -56°; C3-C7-C8-Cl9 178°; hydrogen bond O4-H···O6 2.20 Å	1.62
5	C2-C3-O4-H10 77°; C2-C3-C5-O6 -69°; C3-C5-O6-H13 178°; C2-C3-C7-C8 -54°; C3-C7-C8-Cl9 -78°; hydrogen bond O4-H···O6 2.10 Å	2.12

CCOc1oc(CN)cc1O[C@@H](C)[Si@@](C)(CN)CF

conformer	shape	ΔE (kcal/mol)
1	C1-C2-O3-C4 76°; C2-O3-C4-O5 78°; O5-C6-C7-N8 65°; C6-C7-N8-H27 56°; C9-C10-O11-C12 67°	0.00
2	C1-C2-O3-C4 -75°; C2-O3-C4-O5 -75°; O5-C6-C7-N8 66°; C6-C7-N8-H27 -61°; C9-C10-O11-C12 -63°	0.06
3	C1-C2-O3-C4 -172°; C2-O3-C4-O5 156°; O5-C6-C7-N8 64°; C6-C7-N8-H27 -61°; C9-C10-O11-C12 -33°	1.79
4	C1-C2-O3-C4 69°; C2-O3-C4-O5 -127°; O5-C6-C7-N8 65°; C6-C7-N8-H27 -175°; C9-C10-O11-C12 49°	1.99
5	C1-C2-O3-C4 172°; C2-O3-C4-O5 -167°; O5-C6-C7-N8 65°; C6-C7-N8-H27 54°; C9-C10-O11-C12 -91°	3.14